**Computed bonds broken and formed (isolated molecules, 298.15 K, bond dissociation enthalpies in kJ/mol, ±3 kJ/mol)**

C=Cc1cccc(CCS(C)(=O)=O)c1 + Br (hydrogen bromide) -> CS(=O)(=O)CBr + C=Cc1cccc(C)c1; broken C-C in C=Cc1cccc(CCS(C)(=O)=O)c1 343, Br-H in Br (hydrogen bromide) 365; formed C-Br in CS(=O)(=O)CBr 288, C-H in C=Cc1cccc(C)c1 374; ΔH 708 - 662 = 46 kJ/mol

CC(=O)CCc1cccc(C(C)C)c1 + S (hydrogen sulfide) -> CC(C)c1cccc(CS)c1 + CC(C)=O (acetone); broken C-C in CC(=O)CCc1cccc(C(C)C)c1 304, S-H in S (hydrogen sulfide) 380; formed C-S in CC(C)c1cccc(CS)c1 261, C-H in CC(C)=O (acetone) 403; ΔH 684 - 664 = 20 kJ/mol